Molecules relaxed and distorted: computed positions (Å); atoms in the order of the SMILES, hydrogens last

**C=C[C@@H](OC/C=C\N)C(F)(F)F**

Relaxed:
atom x y z
C1 2.670 0.524 -1.197
C2 2.246 0.382 0.054
C3 0.891 -0.172 0.408
O4 0.045 -0.338 -0.698
C5 -0.656 0.869 -1.059
C6 -1.636 1.322 -0.024
C7 -2.604 0.514 0.439
N8 -2.804 -0.787 0.029
C9 1.022 -1.543 1.053
F10 1.545 -2.447 0.230
F11 -0.166 -2.005 1.456
F12 1.809 -1.471 2.135
H13 2.045 0.236 -2.031
H14 3.649 0.927 -1.408
H15 2.874 0.664 0.889
H16 0.413 0.459 1.164
H17 -1.160 0.597 -1.986
H18 0.068 1.656 -1.279
H19 -1.593 2.338 0.337
H20 -3.325 0.886 1.155
H21 -1.980 -1.259 -0.308
H22 -3.357 -1.356 0.644

8.6 kcal/mol higher:
atom x y z
C1 2.654 0.492 -1.200
C2 2.223 0.367 0.054
C3 0.908 -0.150 0.424
O4 0.029 -0.321 -0.708
C5 -0.674 0.844 -1.028
C6 -1.645 1.312 -0.008
C7 -2.619 0.553 0.464
N8 -2.805 -0.798 0.017
C9 1.029 -1.529 1.061
F10 1.551 -2.452 0.230
F11 -0.192 -2.002 1.448
F12 1.804 -1.432 2.121
H13 2.031 0.220 -2.047
H14 3.649 0.953 -1.418
H15 2.908 0.668 0.896
H16 0.433 0.439 1.165
H17 -1.118 0.611 -1.952
H18 0.067 1.654 -1.304
H19 -1.602 2.330 0.356
H20 -3.325 0.867 1.185
H21 -1.974 -1.241 -0.304
H22 -3.367 -1.377 0.645

**N#CCC(=O)[C@@H](O)[C@H]1CO1**

6.2 kcal/mol higher:
atom x y z
N1 0.456 -2.943 0.773
C2 -0.001 -2.047 1.342
C3 -0.585 -0.896 2.024
C4 -1.006 0.189 1.037
O5 -2.151 0.556 0.958
C6 0.080 0.838 0.177
O7 1.362 0.344 0.448
C8 -0.366 0.705 -1.305
C9 0.732 0.854 -2.318
O10 0.302 -0.455 -1.903
H11 -1.467 -1.201 2.584
H12 0.163 -0.488 2.703
H13 0.065 1.898 0.439
H14 1.484 -0.434 -0.115
H15 -1.326 0.862 -1.523
H16 1.742 1.108 -2.025
H17 0.429 1.128 -3.318

Relaxed:
atom x y z
N1 0.456 -2.943 0.773
C2 -0.001 -2.047 1.342
C3 -0.585 -0.896 2.024
C4 -1.006 0.189 1.037
O5 -2.151 0.556 0.958
C6 0.080 0.838 0.177
O7 1.362 0.344 0.448
C8 -0.283 0.691 -1.287
C9 0.732 0.854 -2.318
O10 0.302 -0.455 -1.903
H11 -1.467 -1.201 2.584
H12 0.163 -0.488 2.703
H13 0.065 1.898 0.439
H14 1.484 -0.434 -0.115
H15 -1.326 0.862 -1.523
H16 1.742 1.108 -2.025
H17 0.429 1.128 -3.318

**O/C=C/C=C/C=C\CCO**

Relaxed:
atom x y z
O1 3.860 -3.334 -0.421
C2 2.692 -2.986 0.188
C3 2.113 -1.801 -0.040
C4 0.878 -1.417 0.598
C5 0.262 -0.233 0.405
C6 -0.980 0.117 1.063
C7 -1.640 1.285 0.954
C8 -1.248 2.445 0.092
C9 -2.023 2.436 -1.224
O10 -1.715 1.301 -2.011
H11 4.121 -4.209 -0.131
H12 2.259 -3.714 0.862
H13 2.587 -1.109 -0.725
H14 0.426 -2.136 1.275
H15 0.705 0.480 -0.280
H16 -1.400 -0.644 1.712
H17 -2.569 1.390 1.503
H18 -1.462 3.380 0.615
H19 -0.182 2.431 -0.132
H20 -1.751 3.302 -1.825
H21 -3.098 2.489 -1.020
H22 -1.835 0.525 -1.455

8.7 kcal/mol higher:
atom x y z
O1 3.869 -3.353 -0.428
C2 2.648 -2.965 0.181
C3 2.111 -1.780 -0.042
C4 0.879 -1.431 0.614
C5 0.258 -0.233 0.389
C6 -0.961 0.113 1.077
C7 -1.621 1.287 0.922
C8 -1.249 2.424 0.117
C9 -1.991 2.427 -1.243
O10 -1.723 1.281 -1.999
H11 4.089 -4.208 -0.161
H12 2.238 -3.735 0.819
H13 2.569 -1.077 -0.732
H14 0.435 -2.160 1.273
H15 0.713 0.513 -0.315
H16 -1.401 -0.672 1.733
H17 -2.559 1.410 1.526
H18 -1.452 3.368 0.599
H19 -0.174 2.454 -0.122
H20 -1.747 3.309 -1.837
H21 -3.114 2.452 -0.995
H22 -1.803 0.524 -1.458

**C=CCN/C=C\C#CC**

Relaxed:
atom x y z
C1 -2.385 -0.497 -0.617
C2 -2.619 -0.607 0.689
C3 -1.622 -0.292 1.770
N4 -0.324 0.145 1.312
C5 -0.172 1.419 0.824
C6 0.766 1.795 -0.070
C7 1.650 0.850 -0.657
C8 2.373 0.004 -1.135
C9 3.272 -0.984 -1.723
H10 -1.433 -0.151 -0.996
H11 -3.149 -0.747 -1.338
H12 -3.589 -0.952 1.035
H13 -2.028 0.488 2.420
H14 -1.489 -1.170 2.405
H15 0.217 -0.548 0.816
H16 -0.851 2.150 1.243
H17 0.851 2.836 -0.339
H18 3.039 -1.983 -1.360
H19 3.184 -0.992 -2.809
H20 4.308 -0.765 -1.468

9.2 kcal/mol higher:
atom x y z
C1 -2.385 -0.493 -0.599
C2 -2.639 -0.598 0.679
C3 -1.603 -0.302 1.790
N4 -0.286 0.159 1.298
C5 -0.209 1.428 0.803
C6 0.748 1.789 -0.050
C7 1.651 0.827 -0.653
C8 2.355 0.004 -1.113
C9 3.219 -1.003 -1.738
H10 -1.380 -0.160 -0.951
H11 -3.146 -0.740 -1.328
H12 -3.605 -0.898 1.052
H13 -2.034 0.519 2.388
H14 -1.512 -1.169 2.429
H15 0.210 -0.569 0.823
H16 -0.838 2.146 1.248
H17 0.835 2.840 -0.330
H18 3.027 -1.978 -1.374
H19 3.204 -1.007 -2.827
H20 4.346 -0.795 -1.489

**COc1ccc([C@@H](O)[C@H](O)CSC)cc1**

47.2 kcal/mol higher:
atom x y z
C1 0.676 -3.047 3.938
O2 -0.378 -2.907 3.043
C3 -0.298 -2.297 1.929
C4 0.883 -1.626 1.532
C5 1.004 -0.937 0.445
C6 -0.170 -0.832 -0.373
C7 -0.149 -0.002 -1.728
O8 -0.668 -0.671 -2.877
C9 -0.961 1.362 -1.563
O10 -0.967 1.965 -2.798
C11 -0.520 2.196 -0.474
S12 1.304 2.748 -0.525
C13 1.231 4.008 -1.682
C14 -1.312 -1.506 -0.003
C15 -1.394 -2.245 1.144
H16 0.430 -3.667 4.706
H17 1.583 -3.451 3.477
H18 1.018 -2.072 4.348
H19 1.779 -1.614 2.226
H20 1.813 -0.342 0.100
H21 0.840 0.243 -1.949
H22 -0.219 -1.511 -2.971
H23 -1.931 1.078 -1.350
H24 -1.078 1.387 -3.438
H25 -0.576 1.770 0.502
H26 -1.062 3.126 -0.438
H27 0.531 4.805 -1.452
H28 0.882 3.717 -2.705
H29 2.194 4.477 -1.784
H30 -2.228 -1.452 -0.681
H31 -2.226 -2.774 1.386

Relaxed:
atom x y z
C1 0.729 -3.044 3.955
O2 -0.383 -2.997 3.084
C3 -0.246 -2.264 1.949
C4 0.911 -1.584 1.586
C5 0.935 -0.865 0.390
C6 -0.174 -0.809 -0.443
C7 -0.147 0.016 -1.698
O8 -0.748 -0.662 -2.806
C9 -0.954 1.303 -1.572
O10 -0.919 2.012 -2.797
C11 -0.473 2.221 -0.465
S12 1.266 2.713 -0.519
C13 1.205 4.050 -1.728
C14 -1.329 -1.502 -0.064
C15 -1.368 -2.223 1.115
H16 0.426 -3.657 4.797
H17 1.593 -3.499 3.467
H18 0.997 -2.046 4.307
H19 1.791 -1.604 2.209
H20 1.835 -0.331 0.113
H21 0.884 0.289 -1.939
H22 -0.246 -1.462 -2.975
H23 -1.988 1.016 -1.337
H24 -1.080 1.361 -3.486
H25 -0.608 1.723 0.493
H26 -1.085 3.124 -0.462
H27 0.509 4.820 -1.401
H28 0.913 3.676 -2.704
H29 2.206 4.472 -1.770
H30 -2.197 -1.481 -0.709
H31 -2.253 -2.765 1.414

**C=C(CO/C=C\O)c1ccco1**

Relaxed:
atom x y z
C1 0.557 -2.251 0.429
C2 0.367 -0.957 0.707
C3 1.506 -0.063 1.109
O4 1.686 1.018 0.193
C5 2.222 0.627 -1.016
C6 1.526 0.803 -2.138
O7 0.262 1.286 -2.192
C8 -0.935 -0.319 0.626
C9 -1.349 0.955 0.890
C10 -2.754 0.987 0.624
C11 -3.084 -0.262 0.217
O12 -1.992 -1.071 0.211
H13 -0.263 -2.893 0.145
H14 1.546 -2.683 0.487
H15 1.309 0.407 2.071
H16 2.425 -0.650 1.184
H17 3.226 0.225 -1.010
H18 1.948 0.582 -3.106
H19 -0.050 1.392 -1.285
H20 -0.725 1.764 1.228
H21 -3.423 1.823 0.719
H22 -4.005 -0.718 -0.095

11.5 kcal/mol higher:
atom x y z
C1 0.561 -2.256 0.402
C2 0.374 -0.944 0.745
C3 1.490 -0.046 1.066
O4 1.698 0.994 0.198
C5 2.211 0.634 -0.987
C6 1.502 0.806 -2.155
O7 0.269 1.265 -2.168
C8 -0.930 -0.313 0.612
C9 -1.338 0.944 0.875
C10 -2.750 0.981 0.618
C11 -3.072 -0.260 0.206
O12 -1.963 -1.063 0.232
H13 -0.277 -2.899 0.132
H14 1.544 -2.707 0.494
H15 1.311 0.401 2.102
H16 2.359 -0.648 1.184
H17 3.265 0.226 -1.022
H18 1.935 0.566 -3.101
H19 -0.028 1.390 -1.305
H20 -0.740 1.790 1.229
H21 -3.427 1.858 0.739
H22 -4.013 -0.725 -0.116